Bond strengths, computed (isolated molecules, 298.15 K, machine-learned potential, ±0.5 kcal/mol):

**C#Cc1cc(S)no1**

bond	radicals formed	bond dissociation enthalpy (kcal/mol)
C-C	[C]#C + Sc1c[c]on1	143.8
C-H	[C]#Cc1cc(S)no1 + [H]	131.8
C-H	C#Cc1[c]c(S)no1 + [H]	122.4
C-S	C#Cc1c[c]no1 + [SH]	91.9
S-H	C#Cc1cc([S])no1 + [H]	84.6

**C#Cc1cc([N+](=O)[O-])no1**

bond	radicals formed	bond dissociation enthalpy (kcal/mol)
C-C	[C]#C + O=[N+]([O-])c1c[c]on1	144.8
C-H	[C]#Cc1cc([N+](=O)[O-])no1 + [H]	133.4
C-H	C#Cc1[c]c([N+](=O)[O-])no1 + [H]	124.3
C-N	C#Cc1c[c]no1 + O=[N+][O-]	68.3

**C=Cc1cc(Br)no1**

bond	radicals formed	bond dissociation enthalpy (kcal/mol)
C-C	[CH]=C + Brc1c[c]on1	124.7
C-H	C=Cc1[c]c(Br)no1 + [H]	122.5
C-H	[CH]=Cc1cc(Br)no1 + [H]	112.8
C-H	C=[C]c1cc(Br)no1 + [H]	105.9
C-Br	C=Cc1c[c]no1 + [Br]	83.2